**Computed reaction enthalpies from bond strengths (gas phase, 298.15 K, bond dissociation enthalpies in kcal/mol, from a machine-learned potential, ±0.7 kcal/mol)**

CS(=O)(=O)COC(=O)NCCc1ccccc1 + S -> CS(=O)(=O)CS + O=C(O)NCCc1ccccc1; broken C-O in CS(=O)(=O)COC(=O)NCCc1ccccc1 89.0, S-H in S 90.9; formed C-S in CS(=O)(=O)CS 77.1, O-H in O=C(O)NCCc1ccccc1 110.0; ΔH 179.9 - 187.1 = -7.2 kcal/mol